Heats of reaction (computed, gas phase, 298.15 K, ±0.7 kcal/mol)

| reaction | type | reaction enthalpy (kcal/mol) |
| --- | --- | --- |
| Brc1ccccc1Cc1ccccc1 + Cl → Clc1ccccc1Cc1ccccc1 + Br | exchange of bromine for chlorine | 1.0 |
| Brc1ccccc1Cc1ccccc1 + ClCl → ClC(c1ccccc1)c1ccccc1Br + Cl | chlorination of a saturated carbon | -27.5 |
| C#Cc1ccccc1C + ClCl → C#Cc1ccccc1CCl + Cl | chlorination of a saturated carbon | -26.5 |
| C#Cc1ccccc1C + [H][H] → C=Cc1ccccc1C | hydrogenation of the C#C bond to C=C | -39.1 |
| C#Cc1ccccc1C#C + O[N+](=O)[O-] → C#Cc1ccc([N+](=O)[O-])cc1C#C + O | nitration of the aromatic ring with nitric acid | -29.1 |
| C#Cc1ccccc1C#C + ClCl → C#Cc1ccc(Cl)cc1C#C + Cl | chlorination of the aromatic ring | -28.8 |
| C#Cc1ccccc1C(=O)OC + [H][H] → C=Cc1ccccc1C(=O)OC | hydrogenation of the C#C bond to C=C | -41.7 |
| C#Cc1ccccc1C(=O)OC + C → C#Cc1ccccc1C + COC=O | exchange of groups with methane | 4.8 |
| C#Cc1ccccc1C(C)(C)C + O[N+](=O)[O-] → C#Cc1ccc([N+](=O)[O-])cc1C(C)(C)C + O | nitration of the aromatic ring with nitric acid | -30.7 |
| C#Cc1ccccc1C(C)(C)C + [H][H] → C=Cc1ccccc1C(C)(C)C | hydrogenation of the C#C bond to C=C | -37.1 |
| C#Cc1ccccc1C(C)=O + NO → C#Cc1ccccc1C(C)=NO + O | oxime formation | -11.9 |
| C#Cc1ccccc1C(C)=O + [H][H] → C=Cc1ccccc1C(C)=O | hydrogenation of the C#C bond to C=C | -40.5 |
| C#Cc1ccccc1C(F)(F)F + O[N+](=O)[O-] → C#Cc1ccc([N+](=O)[O-])cc1C(F)(F)F + O | nitration of the aromatic ring with nitric acid | -28.1 |
| C#Cc1ccccc1C(F)(F)F + [H][H] → C=Cc1ccccc1C(F)(F)F | hydrogenation of the C#C bond to C=C | -41.3 |
| C#Cc1ccccc1C(N)=O + O[N+](=O)[O-] → C#Cc1cccc([N+](=O)[O-])c1C(N)=O + O | nitration of the aromatic ring with nitric acid | -23.3 |
| C#Cc1ccccc1C(N)=O + ClCl → C#Cc1ccc(Cl)cc1C(N)=O + Cl | chlorination of the aromatic ring | -28.8 |